**Bonds broken and formed, calculated (gas phase, 298.15 K, bond dissociation enthalpies in kJ/mol, ±3 kJ/mol)**

COC(=O)CC(=O)C=C(O)OC(C)=O + hydrogen peroxide (OO) -> CC(=O)OC(O)=CC(=O)O + COC(=O)CO; broken C-C in COC(=O)CC(=O)C=C(O)OC(C)=O 350.6, O-O in hydrogen peroxide (OO) 209.5; formed C-O in CC(=O)OC(O)=CC(=O)O 470.7, C-O in COC(=O)CO 380.3; ΔH 560.1 - 851.0 = -290.9 kJ/mol